**Tautomeric equilibria, calculated (gas phase, 298.15 K, from a machine-learned potential, ±0.3 kcal/mol)**

{"tautomer_a": "O=[N+]([O-])CB(O)O", "tautomer_b": "[O-][N+](O)=CB(O)O", "delta_h_a_to_b_kcal_per_mol": 6.4, "delta_g_a_to_b_kcal_per_mol": 6.8}
{"tautomer_a": "O=[N+]([O-])CBr", "tautomer_b": "[O-][N+](O)=CBr", "delta_h_a_to_b_kcal_per_mol": 11.9, "delta_g_a_to_b_kcal_per_mol": 12.0}
{"tautomer_a": "O=[N+]([O-])CC(F)(F)F", "tautomer_b": "[O-][N+](O)=CC(F)(F)F", "delta_h_a_to_b_kcal_per_mol": 13.0, "delta_g_a_to_b_kcal_per_mol": 12.8}
{"tautomer_a": "O=[N+]([O-])CC1CC1", "tautomer_b": "[O-][N+](O)=CC1CC1", "delta_h_a_to_b_kcal_per_mol": 11.4, "delta_g_a_to_b_kcal_per_mol": 11.3}
{"tautomer_a": "O=[N+]([O-])CC1CCC1", "tautomer_b": "[O-][N+](O)=CC1CCC1", "delta_h_a_to_b_kcal_per_mol": 11.8, "delta_g_a_to_b_kcal_per_mol": 11.7}
{"tautomer_a": "O=[N+]([O-])CC1CO1", "tautomer_b": "[O-][N+](O)=CC1CO1", "delta_h_a_to_b_kcal_per_mol": 11.1, "delta_g_a_to_b_kcal_per_mol": 10.9}
{"tautomer_a": "O=[N+]([O-])CCc1ccccc1", "tautomer_b": "[O-][N+](O)=CCc1ccccc1", "delta_h_a_to_b_kcal_per_mol": 11.9, "delta_g_a_to_b_kcal_per_mol": 11.7}
{"tautomer_a": "O=[N+]([O-])CCl", "tautomer_b": "[O-][N+](O)=CCl", "delta_h_a_to_b_kcal_per_mol": 11.1, "delta_g_a_to_b_kcal_per_mol": 11.2}